A relaxed molecule: calculated positions (Å); atoms in the order of the SMILES, hydrogens last

atom x y z
C1 0.888 -4.522 0.108
C2 0.983 -3.071 0.030
C3 1.067 -1.869 -0.037
C4 1.161 -0.448 -0.117
O5 2.319 0.014 -0.562
C6 0.123 0.366 0.242
C7 0.260 1.792 0.139
O8 1.297 2.338 -0.257
C9 -0.906 2.673 0.549
C10 -2.059 2.617 -0.422
F11 -2.999 3.507 -0.087
F12 -1.671 2.891 -1.669
F13 -2.647 1.414 -0.443
H14 1.010 -4.963 -0.879
H15 1.667 -4.918 0.757
H16 -0.079 -4.823 0.504
H17 2.231 1.001 -0.563
H18 -0.796 -0.073 0.590
H19 -0.559 3.700 0.590
H20 -1.289 2.374 1.524

Bonds of each atom but hydrogen, with their lengths:
C1: C2 1.456, H14 1.088, H15 1.089, H16 1.087
C2: C1 1.456, C3 1.207
C3: C2 1.207, C4 1.426
C4: C3 1.426, O5 1.324, C6 1.367
O5: C4 1.324, H17 0.991
C6: C4 1.367, C7 1.436, H18 1.076
C7: C6 1.436, O8 1.237, C9 1.518
O8: C7 1.237
C9: C7 1.518, C10 1.508, H19 1.085, H20 1.089
C10: C9 1.508, F11 1.337, F12 1.334, F13 1.339
F11: C10 1.337
F12: C10 1.334
F13: C10 1.339

Double bonds: C4=C6, C7=O8
Triple bond: C2#C3

SMILES: CC#C/C(O)=C/C(=O)CC(F)(F)F